Computed proton affinities (isolated molecules, 298.15 K, machine-learned potential, ±0.5 kcal/mol):

NCc1ccnc(F)c1

ion formed	atom	proton affinity (kcal/mol)
NCc1cc[nH+]c(F)c1	N	218.3
[NH3+]Cc1ccnc(F)c1	N	210.4

NCc1ccnc(S)c1

ion formed	atom	proton affinity (kcal/mol)
NCc1cc[nH+]c(S)c1	N	225.4
[NH3+]Cc1ccnc(S)c1	N	213.8
NCc1ccnc([SH2+])c1	S	191.8